# Effects of one substituent, calculated (isolated molecules, 298.15 K, ±0.7 kcal/mol)

## Bond dissociation enthalpy

{"substituent": "4-chlorophenyl", "molecule": "CC#CCSSCc1ccc(Cl)cc1", "product": "CC#C[CH]SSCc1ccc(Cl)cc1 + [H]", "bond_dissociation_enthalpy_kcal_per_mol": 84.4}
{"substituent": "methyl", "molecule": "CC#CCSSCC", "product": "CC#C[CH]SSCC + [H]", "bond_dissociation_enthalpy_kcal_per_mol": 84.8}
{"substituent": "H", "molecule": "CC#CCSSC", "product": "CC#C[CH]SSC + [H]", "bond_dissociation_enthalpy_kcal_per_mol": 84.8}
{"substituent": "nitro", "molecule": "CC#CCSSC[N+](=O)[O-]", "product": "CC#C[CH]SSC[N+](=O)[O-] + [H]", "bond_dissociation_enthalpy_kcal_per_mol": 84.9}
{"substituent": "methylsulfonyl", "molecule": "CC#CCSSCS(C)(=O)=O", "product": "CC#C[CH]SSCS(C)(=O)=O + [H]", "bond_dissociation_enthalpy_kcal_per_mol": 86.3}

## Hydration of the carbonyl group with O

{"substituent": "carboxy", "molecule": "CS(=O)(=O)CC(=O)C(=O)O", "product": "CS(=O)(=O)CC(O)(O)C(=O)O", "reaction_enthalpy_kcal_per_mol": -11.6}
{"substituent": "chloromethyl", "molecule": "CS(=O)(=O)CC(=O)CCl", "product": "CS(=O)(=O)CC(O)(O)CCl", "reaction_enthalpy_kcal_per_mol": -10.7}
{"substituent": "propargyl", "molecule": "C#CCC(=O)CS(C)(=O)=O", "product": "C#CCC(O)(O)CS(C)(=O)=O", "reaction_enthalpy_kcal_per_mol": -10.2}
{"substituent": "phenyl", "molecule": "CS(=O)(=O)CC(=O)c1ccccc1", "product": "CS(=O)(=O)CC(O)(O)c1ccccc1", "reaction_enthalpy_kcal_per_mol": -7.5}
{"substituent": "4-methylphenyl", "molecule": "Cc1ccc(C(=O)CS(C)(=O)=O)cc1", "product": "Cc1ccc(C(O)(O)CS(C)(=O)=O)cc1", "reaction_enthalpy_kcal_per_mol": -7.0}